Geometry, calculated (isolated molecules, Å, at the energy minimum)

32
C14H17N
H 1.26 -2.18 -0.15
H -0.55 -4.13 -2.78
H -2.06 1.96 -2.12
H 3.33 1.87 3.55
C -0.00 1.93 1.56
C -1.29 1.94 0.77
H 1.30 -3.64 -1.14
C 1.22 2.16 0.91
C -1.67 1.07 -1.66
H -0.32 -2.56 -3.55
H -1.46 2.93 0.35
H -2.12 1.75 1.45
H -1.92 -3.03 -2.96
C -1.29 0.96 -0.35
C 0.99 -2.60 -1.12
C 2.41 2.14 1.63
C 1.20 1.65 3.64
N -0.87 -0.33 -0.16
H 1.56 -2.06 -1.88
H -1.04 -3.04 -0.63
C 2.40 1.89 3.00
C -0.96 -1.05 -1.33
H 1.22 2.34 -0.15
H -0.46 -0.67 0.69
H 1.19 1.45 4.71
C -0.85 -3.09 -2.75
C 0.00 1.67 2.93
H -0.93 1.49 3.44
C -1.47 -0.20 -2.28
C -0.51 -2.48 -1.40
H -1.67 -0.45 -3.31
H 3.34 2.32 1.11

Structure: CC(C)c1ccc(Cc2ccccc2)[nH]1

20
C4H5N7O3S
N -0.04 -0.38 0.81
N 1.38 0.11 -1.00
N 3.06 1.05 -3.83
H 2.10 -0.33 -0.46
N -0.92 0.70 -0.98
O -2.65 0.65 3.05
N 3.03 0.49 -2.65
O -3.23 -1.53 2.01
H -0.67 -2.24 2.90
H -1.58 -1.66 4.33
C 0.14 0.17 -0.44
N 0.96 1.22 -3.09
C -1.30 -0.14 1.00
H 1.58 1.94 -4.91
C 1.75 0.61 -2.22
N 1.84 1.47 -4.06
S -2.26 -0.58 2.44
C -1.05 -1.37 3.43
O -1.91 0.48 0.01
H -0.25 -0.66 3.65

Structure: CS(=O)(=O)c1nc(Nc2nn[nH]n2)no1

50
C18H27FN2OS
H -2.84 -2.72 -0.56
H 1.69 -1.37 -0.10
C 0.25 -0.26 1.05
C -4.46 -1.30 -0.71
H 2.47 1.36 0.65
C 7.93 1.67 1.23
H -2.38 2.55 -3.31
C 1.44 -0.32 0.07
H 8.82 2.23 1.31
C -0.80 -1.26 0.52
H -0.44 1.62 0.14
C -1.82 -0.36 -1.55
H 3.37 -1.22 1.66
C -3.19 -1.82 -0.05
C 6.91 1.04 1.12
H -0.92 2.88 2.11
H -5.23 -2.07 -0.69
C -3.08 0.17 -2.23
H -0.40 1.48 3.20
C 0.75 -0.78 2.41
N 2.64 0.36 0.54
H 1.16 0.11 -0.90
F 2.45 -0.77 4.02
H -5.09 -0.46 -2.61
H 1.86 0.94 3.16
C -0.54 1.87 2.20
H -3.39 -2.11 0.99
C -4.19 -0.87 -2.15
H -1.93 1.91 -4.89
O -0.54 -2.45 0.55
H -0.96 1.51 -3.47
H 5.88 -0.79 1.08
C -2.09 -0.77 -0.09
H 5.16 0.49 0.08
H -2.42 0.12 0.45
H -0.02 -0.68 3.18
C -1.98 1.68 -3.82
H -3.41 1.07 -1.70
C -0.27 1.15 1.10
H -1.03 0.39 -1.60
H 0.95 -1.84 2.30
C 2.02 -0.11 2.88
H -4.85 -0.45 -0.15
C 5.67 0.28 1.02
H -3.89 -1.74 -2.74
S 4.56 0.74 2.38
H -1.46 -1.24 -2.10
H -2.59 -0.24 -4.16
N -2.89 0.56 -3.62
C 3.10 -0.17 1.81

Structure: C#CCS[C@@H]1NC[C@@](C=C)(C(=O)[C@@H]2CCC[C@H](NC)C2)C[C@H]1F

50
C18H27FN2OS
C 1.36 0.87 3.66
H 3.11 -0.10 4.44
H -1.56 1.88 -4.10
H 0.54 -0.16 1.25
C 0.03 -0.45 -1.47
C 0.74 1.51 -0.09
H -3.02 -0.10 1.15
H -0.38 -2.28 -5.00
H -0.94 0.75 5.02
O 1.30 2.54 -0.40
C 2.63 0.34 1.04
C 2.82 0.45 3.54
H -1.39 0.36 3.35
H 2.79 -0.29 0.16
H 1.52 2.52 2.29
H -1.01 2.82 -1.85
C -1.10 -0.16 -3.57
H 1.00 -0.35 -1.96
C -0.62 1.85 -2.17
C 0.93 1.60 2.39
F -2.83 1.21 -2.71
H 1.26 1.57 4.50
C -0.40 0.94 -0.95
H 3.22 1.25 0.89
H 0.35 2.05 -2.63
H -2.18 1.83 -0.01
C -2.23 -4.47 -3.55
C -1.87 -3.54 -4.23
C -1.45 -2.44 -5.08
C -1.53 1.25 -3.21
H -0.12 1.90 2.45
H -1.35 -0.92 4.56
H 4.14 -0.63 2.22
H -0.13 -0.07 -4.09
H -1.67 -2.68 -6.12
H 0.94 -0.86 4.62
H 0.16 -1.16 -0.65
H 2.54 -1.34 2.38
H -1.80 -1.21 -2.00
H -1.65 -1.15 0.51
H -2.55 -5.28 -2.94
C 3.08 -0.39 2.30
H 3.44 1.35 3.51
C -2.12 -0.18 0.56
S -2.29 -0.87 -4.73
N 0.53 -0.32 3.87
C -0.85 -0.01 4.23
N -0.90 -1.03 -2.43
C -1.64 0.89 -0.09
C 1.15 0.74 1.14

Structure: C#CCS[C@@H]1NC[C@@](C=C)(C(=O)[C@H]2CCC[C@H](NC)C2)C[C@@H]1F

50
C18H27FN2OS
C 1.45 -2.23 -0.67
H 1.41 -3.66 -3.04
H 2.18 2.58 0.03
C 0.98 -0.89 -1.26
H 1.79 1.63 2.98
H -0.53 1.17 3.61
H 0.68 -0.28 1.92
H 0.97 -4.33 -0.68
C -0.63 0.65 6.63
H -0.99 3.81 6.18
H -0.44 -3.28 -0.63
C -0.83 1.72 6.11
H -1.10 -1.52 -6.32
N 1.05 1.78 2.31
H 2.46 -2.42 -1.04
C -0.14 -2.19 -3.17
C 0.26 2.01 -0.66
O -1.32 -0.94 -0.59
H -0.51 2.21 -1.40
F -2.46 2.55 2.65
H -0.45 -0.29 7.09
H 1.71 -1.15 -3.26
C -1.08 3.00 5.46
C -0.99 -1.28 -5.27
H -1.77 0.34 1.53
H -0.54 -3.21 -4.87
C -0.19 2.03 3.02
H 1.95 0.49 0.95
H -1.00 3.30 1.49
H -1.14 -2.04 -2.76
H -2.08 3.03 5.03
C 0.74 -1.01 -2.77
H 1.54 3.47 -1.45
C 0.55 -3.40 -1.07
C -0.25 -0.38 -0.53
S 0.13 3.39 4.16
H 1.77 -0.16 -1.11
H 1.52 -2.16 0.42
C 0.43 -3.48 -2.59
H -2.18 1.48 0.26
N -0.17 -2.30 -4.63
C 1.39 2.72 -0.70
H -1.99 -1.18 -4.82
C -1.42 1.22 1.00
H -0.21 -4.32 -2.87
C -0.09 0.91 0.31
C 0.96 0.65 1.39
C -1.25 2.36 1.99
H -0.50 -0.31 -5.21
H 0.32 -0.08 -3.15

Structure: C#CCS[C@@H]1NC[C@@](C=C)(C(=O)[C@H]2CCC[C@H](NC)C2)C[C@H]1F

50
C18H27FN2OS
C -3.66 -2.97 0.38
C -1.92 3.63 0.70
H -4.10 0.06 -0.41
H 2.12 -2.75 -0.25
H 4.46 0.45 2.25
N -2.58 -0.28 1.66
C 3.82 1.06 1.60
H 0.79 -0.41 -2.83
H 3.46 1.90 2.20
S -1.21 1.99 1.03
O -0.32 -3.07 -1.49
H -1.47 -2.04 1.74
C -1.50 -1.12 1.14
H 3.23 0.13 -2.94
H 2.06 0.86 0.62
C -2.74 0.96 0.95
H 0.71 6.19 1.31
H -0.53 -0.63 1.26
C -2.09 -0.24 -1.16
C 3.72 -0.63 -0.98
C 2.74 -0.01 -1.97
H 0.54 -0.16 -0.37
H -3.68 -2.58 1.39
C -2.79 -2.54 -0.53
H 1.37 -1.97 1.15
H 1.77 -1.85 -2.57
F -3.37 1.75 -1.21
H -2.42 -0.09 2.64
H 4.09 -1.58 -1.38
H -4.39 -3.73 0.13
C -1.72 -1.49 -0.33
H -2.28 3.68 -0.32
H -2.45 -0.55 -2.14
C 3.06 -0.91 0.38
C 1.50 -0.88 -2.14
C -3.15 0.59 -0.47
H 4.59 0.01 -0.85
C -0.04 5.46 1.13
H -3.53 1.55 1.41
C 1.83 -1.79 0.18
H -1.22 0.40 -1.31
N 2.69 0.27 1.15
H 3.77 -1.47 1.00
H 2.44 0.98 -1.63
H 4.45 1.47 0.80
H -2.82 -2.95 -1.53
C 0.83 -1.12 -0.78
H -2.77 3.79 1.38
C -0.39 -2.00 -0.92
C -0.90 4.64 0.94

Structure: C#CCS[C@@H]1NC[C@](C=C)(C(=O)[C@@H]2CCC[C@@H](NC)C2)C[C@@H]1F